Reaction thermochemistry (calculated, isolated molecules, 298.15 K, from a machine-learned potential, ±0.8 kcal/mol)

reaction,type,heat of reaction (kcal/mol)
CCC(=O)c1cccc(N)c1 + nitric acid (O[N+](=O)[O-]) = CCC(=O)c1ccc([N+](=O)[O-])c(N)c1 + water (O),nitration of the aromatic ring with nitric acid,-31.3